Acidities of CS(=O)(=O)CCCF, calculated (gas phase, 298.15 K, ±1.9 kJ/mol):

ion formed: atom; deprotonation enthalpy (kJ/mol)
CS(=O)(=O)[CH-]CCF: C; 1515
[CH2-]S(=O)(=O)CCCF: C; 1517